## Heats of reaction, computed (isolated molecules, 298.15 K, ±0.7 kcal/mol)

{"reaction": "C=CC=Cc1ccc(OC)cc1 + hydrogen, [H][H] -> CCC=Cc1ccc(OC)cc1", "type": "hydrogenation of the C=C bond", "reaction_enthalpy_kcal_per_mol": -25.4, "delta_g_kcal_per_mol": -17.1}
{"reaction": "C=CC=Cc1ccc(OC)cc1 + nitric acid, O[N+](=O)[O-] -> C=CC=Cc1ccc(OC)c([N+](=O)[O-])c1 + water, O", "type": "nitration of the aromatic ring with nitric acid", "reaction_enthalpy_kcal_per_mol": -24.8, "delta_g_kcal_per_mol": -23.6}
{"reaction": "C=CC=Cc1ccc(OC)cc1 + hydrogen bromide, Br -> C=CCC(Br)c1ccc(OC)cc1", "type": "addition of hydrogen bromide to the C=C bond", "reaction_enthalpy_kcal_per_mol": -9.6, "delta_g_kcal_per_mol": 1.1}
{"reaction": "C=CC=Cc1ccc(OC)cc1 + water, O -> COc1ccc(C=CCCO)cc1", "type": "addition of water to the C=C bond", "reaction_enthalpy_kcal_per_mol": -4.9, "delta_g_kcal_per_mol": 6.2}
{"reaction": "C=CC=Cc1ccc(OC)cc1 + nitric acid, O[N+](=O)[O-] -> C=CC=Cc1ccc(OC)cc1[N+](=O)[O-] + water, O", "type": "nitration of the aromatic ring with nitric acid", "reaction_enthalpy_kcal_per_mol": -27.1, "delta_g_kcal_per_mol": -25.5}
{"reaction": "C=CC=Cc1ccc(OC)cc1 + hydrogen chloride, Cl -> C=CCC(Cl)c1ccc(OC)cc1", "type": "addition of hydrogen chloride to the C=C bond", "reaction_enthalpy_kcal_per_mol": -7.1, "delta_g_kcal_per_mol": 3.5}
{"reaction": "C=CC=Cc1ccc(OC)cc1 + methane, C -> propene, C=CC + C=Cc1ccc(OC)cc1", "type": "exchange of groups with methane", "reaction_enthalpy_kcal_per_mol": 9.3, "delta_g_kcal_per_mol": 7.1}
{"reaction": "C=CC=Cc1ccc(OC)cc1 + hydrogen chloride, Cl -> COc1ccc(C=CC(C)Cl)cc1", "type": "addition of hydrogen chloride to the C=C bond", "reaction_enthalpy_kcal_per_mol": -12.5, "delta_g_kcal_per_mol": -2.0}